# Reaction thermochemistry (computed, isolated molecules, 298.15 K, machine-learned potential, ±0.03 eV)

reaction                                                                                                       type                                                heat of reaction (eV)
CC(=O)c1c[nH]c(C#N)n1 + chlorine (ClCl) = N#Cc1nc(C(=O)CCl)c[nH]1 + hydrogen chloride (Cl)                     chlorination of a saturated carbon                  -1.030
CC(=O)c1c[nH]c(C#N)n1 + hydroxylamine (NO) = CC(=NO)c1c[nH]c(C#N)n1 + water (O)                                oxime formation                                     -0.488
CC(=O)c1c[nH]c(C(=O)O)n1 + methylamine (CN) = CN=C(C)c1c[nH]c(C(=O)O)n1 + water (O)                            imine formation with methylamine                    -0.050
CC(=O)c1c[nH]c(C(=O)O)n1 = CC(=O)c1c[nH]cn1 + carbon dioxide (O=C=O)                                           loss of carbon dioxide                              -0.136
CC(=O)c1c[nH]c(C(C)C)n1 + water (O) = CC(C)c1nc(C(C)(O)O)c[nH]1                                                hydration of the carbonyl group                     -0.080
CC(=O)c1c[nH]c(C(C)C)n1 + methanol (CO) = COC(C)(O)c1c[nH]c(C(C)C)n1                                           addition of methanol to the carbonyl group          -0.271
CC(=O)c1c[nH]c(C(F)(F)F)n1 + hydrogen ([H][H]) = CC(O)c1c[nH]c(C(F)(F)F)n1                                     hydrogenation of the C=O bond                       -0.509
CC(=O)c1c[nH]c(C(F)(F)F)n1 + nitric acid (O[N+](=O)[O-]) = CC(=O)c1nc(C(F)(F)F)[nH]c1[N+](=O)[O-] + water (O)  nitration of the aromatic ring with nitric acid     -0.796
CC(=O)c1c[nH]c(C(N)=O)n1 + nitric acid (O[N+](=O)[O-]) = CC(=O)c1nc(C(N)=O)[nH]c1[N+](=O)[O-] + water (O)      nitration of the aromatic ring with nitric acid     -0.806
CC(=O)c1c[nH]c(C(N)=O)n1 + methane (C) = ethane (CC) + NC(=O)c1nc(C=O)c[nH]1                                   exchange of groups with methane                     0.448
CC(=O)c1c[nH]c(C)n1 + methane (C) = acetaldehyde (CC=O) + Cc1c[nH]c(C)n1                                       exchange of groups with methane                     0.518
CC(=O)c1c[nH]c(C)n1 + water (O) = Cc1nc(C(C)(O)O)c[nH]1                                                        hydration of the carbonyl group                     -0.077
CC(=O)c1c[nH]c(Cc2ccccc2)n1 + chlorine (ClCl) = CC(=O)c1nc(Cc2ccccc2)[nH]c1Cl + hydrogen chloride (Cl)         chlorination of the aromatic ring                   -1.073
CC(=O)c1c[nH]c(Cc2ccccc2)n1 + hydrogen ([H][H]) = CC(O)c1c[nH]c(Cc2ccccc2)n1                                   hydrogenation of the C=O bond                       -0.496
CC(=O)c1c[nH]c(F)n1 + chlorine (ClCl) = CC(=O)c1nc(F)[nH]c1Cl + hydrogen chloride (Cl)                         chlorination of the aromatic ring                   -1.039
CC(=O)c1c[nH]c(F)n1 + hydrogen cyanide (C#N) = CC(O)(C#N)c1c[nH]c(F)n1                                         addition of hydrogen cyanide to the carbonyl group  -0.307
CC(=O)c1c[nH]c(N(C)C)n1 + hydroxylamine (NO) = CC(=NO)c1c[nH]c(N(C)C)n1 + water (O)                            oxime formation                                     -0.452
CC(=O)c1c[nH]c(N(C)C)n1 + methane (C) = ethane (CC) + CN(C)c1nc(C=O)c[nH]1                                     exchange of groups with methane                     0.439
CC(=O)c1c[nH]c(O)n1 + hydroxylamine (NO) = CC(=NO)c1c[nH]c(O)n1 + water (O)                                    oxime formation                                     -0.460
CC(=O)c1c[nH]c(O)n1 + chlorine (ClCl) = CC(=O)c1nc(O)[nH]c1Cl + hydrogen chloride (Cl)                         chlorination of the aromatic ring                   -1.055
CC(=O)c1c[nH]c(S)n1 + hydroxylamine (NO) = CC(=NO)c1c[nH]c(S)n1 + water (O)                                    oxime formation                                     -0.466
CC(=O)c1c[nH]c(S)n1 + methylamine (CN) = CN=C(C)c1c[nH]c(S)n1 + water (O)                                      imine formation with methylamine                    -0.003
CC(=O)c1c[nH]c([N+](=O)[O-])n1 + methane (C) = ethane (CC) + O=Cc1c[nH]c([N+](=O)[O-])n1                       exchange of groups with methane                     0.474
CC(=O)c1c[nH]c([N+](=O)[O-])n1 + hydrogen cyanide (C#N) = CC(O)(C#N)c1c[nH]c([N+](=O)[O-])n1                   addition of hydrogen cyanide to the carbonyl group  -0.295